## Reaction enthalpies from bond strengths (calculated, isolated molecules, 298.15 K, bond dissociation enthalpies in kcal/mol, ±0.5 kcal/mol)

CC(=O)NCC(=O)Br + [H][H] (hydrogen) -> C (methane) + O=CNCC(=O)Br
Broken: C-C in CC(=O)NCC(=O)Br 90.1, H-H in [H][H] (hydrogen) 104.1
Formed: C-H in C (methane) 104.7, C-H in O=CNCC(=O)Br 95.3
ΔH = 194.2 - 200.0 = -5.8 kcal/mol

O=C1CC(C(F)(F)F)CN1c1ccccc1 + C (methane) -> CN1CC(C(F)(F)F)CC1=O + c1ccccc1 (benzene)
Broken: N-C in O=C1CC(C(F)(F)F)CN1c1ccccc1 108.9, C-H in C (methane) 104.7
Formed: N-C in CN1CC(C(F)(F)F)CC1=O 94.5, C-H in c1ccccc1 (benzene) 112.6
ΔH = 213.6 - 207.1 = 6.5 kcal/mol

NC(=O)c1csc(F)n1 + CCl (chloromethane) -> CF (fluoromethane) + NC(=O)c1csc(Cl)n1
Broken: F-C in NC(=O)c1csc(F)n1 123.4, C-Cl in CCl (chloromethane) 83.6
Formed: F-C in CF (fluoromethane) 110.3, C-Cl in NC(=O)c1csc(Cl)n1 93.5
ΔH = 207.0 - 203.8 = 3.2 kcal/mol

FC(F)(F)C1CCN(Cc2ccccc2)C1 + CCl (chloromethane) -> C (methane) + FC(F)(F)C1CC(Cl)N(Cc2ccccc2)C1
Broken: H-C in FC(F)(F)C1CCN(Cc2ccccc2)C1 91.9, C-Cl in CCl (chloromethane) 83.6
Formed: H-C in C (methane) 104.7, C-Cl in FC(F)(F)C1CC(Cl)N(Cc2ccccc2)C1 83.5
ΔH = 175.5 - 188.2 = -12.7 kcal/mol

C=CCC(=O)NCCl + O (water) -> C=CO (vinyl alcohol) + CC(=O)NCCl
Broken: C-C in C=CCC(=O)NCCl 99.0, O-H in O (water) 118.6
Formed: C-O in C=CO (vinyl alcohol) 109.7, C-H in CC(=O)NCCl 98.9
ΔH = 217.6 - 208.6 = 9.0 kcal/mol